**Computed isomers (isolated molecules, 298.15 K)**

**C4H7NO (±0.013 eV)**

isomer	enthalpy above the lowest of these (eV)
C=CNC(C)=O	0.000
CC[C@H](O)C#N	0.371
N[C@H]1C=COC1	0.967
N[C@H]1C=C1CO	2.726

**C9H13ClO2 (±0.01 eV)**

isomer	enthalpy above the lowest of these (eV)
C=C[C@H](CC(C)=O)OC/C=C\Cl	0.000
C=C[C@H](CC(C)=O)OC/C=C/Cl	0.045

**C10H14O (±0.009 eV)**

isomer	enthalpy above the lowest of these (eV)
C#C[C@H]1CCC(=O)[C@H](CC)C1	0.000
C#C[C@H]1CCC(=O)[C@@H](CC)C1	0.019

**C8H9NO2 (±0.02 eV)**

isomer	enthalpy above the lowest of these (eV)
C=C(C)C(=O)CC(=O)CC#N	0.000
N#C[C@H]1C[C@@H](C2CC2)OC1=O	0.037
C=CCC(=O)CC(=O)CC#N	0.189
C=C(C)C(=O)CCC(=O)C#N	0.230
C=C/C=C(\C=C)C(=O)C(N)=O	0.299
N#CCC(=O)CC(=O)C1CC1	0.307
C=CCC(=O)CCC(=O)C#N	0.425
N#CC(=O)CC(=O)C1CCC1	0.757

**C6H12NO2P (±0.009 eV)**

isomer	enthalpy above the lowest of these (eV)
CO[C@H]1C(=O)N[C@H]1P(C)C	0.000
CO[C@H]1C(=O)N[C@@H]1P(C)C	0.006

**C15H19F2N3O3S (±0.015 eV)**

isomer	enthalpy above the lowest of these (eV)
NS(=O)(=O)[C@]1(/N=C/[C@@H]2CCc3cccnc3C2)CCO[C@H]1C(F)F	0.000
NS(=O)(=O)[C@]1(/N=C/[C@H]2CCc3cccnc3C2)CCO[C@H]1C(F)F	0.021
NS(=O)(=O)[C@]1(/N=C/[C@H]2CCc3cccnc3C2)CCO[C@@H]1C(F)F	0.188
NS(=O)(=O)[C@]1(/N=C\[C@H]2CCc3cccnc3C2)CCO[C@H]1C(F)F	0.240